# Acidities of C=CC1CCN(SC)C(=O)C1 (computed, gas phase, 298.15 K, ±2 kJ/mol)

{"ion_formed": "C=CC1[CH-]C(=O)N(SC)CC1", "atom": "C", "deprotonation_enthalpy_kj_per_mol": 1534.0}